Electron affinities of radicals, calculated (gas phase, 298.15 K, ±1.9 kJ/mol):

radical: anion, electron affinity (kJ/mol)
- [CH2]C(=O)ON=CC=O: [CH2-]C(=O)ON=CC=O, 242
- CC(CN)C[O]: CC(CN)C[O-], 199
- [NH]C(=O)CC1CCC1: [NH-]C(=O)CC1CCC1, 274
- NC(=O)[CH]C1CCC1: NC(=O)[CH-]C1CCC1, 147
- [O]c1ccno1: [O-]c1ccno1, 258
- [NH]CC1CCCS1: [NH-]CC1CCCS1, 97
- CN1CCN(C[NH])CC1: CN1CCN(C[NH-])CC1, 107